# Reaction thermochemistry (calculated, isolated molecules, 298.15 K, machine-learned potential, ±0.7 kcal/mol)

reaction,type,heat of reaction (kcal/mol),ΔG (kcal/mol)
Nc1ccnnc1 + ClCl -> Nc1cnncc1Cl + Cl,chlorination of the aromatic ring,-29.7,-29.1
Nc1ccnnc1 + O[N+](=O)[O-] -> Nc1cnnc([N+](=O)[O-])c1 + O,nitration of the aromatic ring with nitric acid,-26.5,-25.3
Nc1ccnnc1 + ClCl -> Nc1cnnc(Cl)c1 + Cl,chlorination of the aromatic ring,-29.6,-29.2
Nc1ccnnc1 + O[N+](=O)[O-] -> Nc1ccnnc1[N+](=O)[O-] + O,nitration of the aromatic ring with nitric acid,-28.1,-26.7
Nc1ccnnc1Br + ClCl -> Nc1cc(Cl)nnc1Br + Cl,chlorination of the aromatic ring,-29.0,-28.6
Nc1ccnnc1Br + Cl -> Nc1ccnnc1Cl + Br,exchange of bromine for chlorine,0.9,0.9
Nc1ccnnc1Br + O[N+](=O)[O-] -> Nc1cc([N+](=O)[O-])nnc1Br + O,nitration of the aromatic ring with nitric acid,-25.6,-24.4
Nc1ccnnc1Br + ClCl -> Nc1c(Cl)cnnc1Br + Cl,chlorination of the aromatic ring,-29.2,-28.7
Nc1ccnnc1Br + O[N+](=O)[O-] -> Nc1c([N+](=O)[O-])cnnc1Br + O,nitration of the aromatic ring with nitric acid,-28.5,-26.9
Nc1ccnnc1Cc1nccs1 + C -> Cc1nccs1 + Cc1nnccc1N,exchange of groups with methane,5.9,2.3
Nc1ccnnc1Cc1nccs1 + ClCl -> Nc1ccnnc1C(Cl)c1nccs1 + Cl,chlorination of a saturated carbon,-24.3,-23.7
Nc1ccnnc1Cc1nccs1 + ClCl -> Nc1ccnnc1Cc1ncc(Cl)s1 + Cl,chlorination of the aromatic ring,-24.0,-23.5
Nc1ccnnc1Cc1nccs1 + ClCl -> Nc1cc(Cl)nnc1Cc1nccs1 + Cl,chlorination of the aromatic ring,-29.9,-29.2
Nc1ccnnc1Cc1nccs1 + O[N+](=O)[O-] -> Nc1cc([N+](=O)[O-])nnc1Cc1nccs1 + O,nitration of the aromatic ring with nitric acid,-27.1,-25.6
Nc1ccnnc1Cc1nccs1 + O[N+](=O)[O-] -> Nc1ccnnc1Cc1nc([N+](=O)[O-])cs1 + O,nitration of the aromatic ring with nitric acid,-26.7,-25.2